A relaxed molecule: computed positions (Å); atoms in no particular order

H1: at (0.829, -1.140, -0.901)
O2: at (-1.356, -0.648, 0.737)
C3: at (0.899, -0.384, -0.128)
H4: at (-0.032, 0.928, 1.319)
C5: at (-0.255, 0.241, 0.514)
H6: at (-1.558, 0.040, -1.260)
H7: at (-2.185, 1.180, 0.042)
O8: at (3.121, -0.577, -0.349)
C9: at (-1.511, 0.380, -0.233)
O10: at (2.049, -0.020, 0.257)

SMILES: [O-]/[O+]=C/[C@H]1CO1